Deprotonation enthalpies (computed, gas phase, 298.15 K, ±0.03 eV)

C=CN1CCCCC1(Oc1n[nH]nc1O)S(C)(=O)=O

| ion formed | atom | deprotonation enthalpy (eV) |
| --- | --- | --- |
| C=CN1CCCCC1(Oc1n[n-]nc1O)S(C)(=O)=O | N | 14.417 |
| C=CN1CCCCC1(Oc1n[nH]nc1[O-])S(C)(=O)=O | O | 14.500 |
| C=CN1CCCCC1(Oc1n[nH]nc1O)S([CH2-])(=O)=O | C | 15.044 |

C=CNC(=O)C(SC)c1nnc(NC(=O)c2cnsn2)[nH]1

| ion formed | atom | deprotonation enthalpy (eV) |
| --- | --- | --- |
| C=CNC(=O)C(SC)c1nnc([N-]C(=O)c2cnsn2)[nH]1 | N | 13.860 |
| C=CNC(=O)C(SC)c1nnc(NC(=O)c2cnsn2)[n-]1 | N | 13.998 |
| C=CNC(=O)[C-](SC)c1nnc(NC(=O)c2cnsn2)[nH]1 | C | 14.296 |
| C=C[N-]C(=O)C(SC)c1nnc(NC(=O)c2cnsn2)[nH]1 | N | 14.545 |